Computed conformers of C/C=C/C=C/C=C/CC(C)=O (gas phase, atoms numbered as in the SMILES, hydrogens last, machine-learned potential, ±0.004 eV)

conformer: shape, relative energy (eV)
1: C2-C3-C4-C5 -179°; C4-C5-C6-C7 -179°; C6-C7-C8-C9 115°; C7-C8-C9-C10 -81°, 0.000
2: C2-C3-C4-C5 -179°; C4-C5-C6-C7 -179°; C6-C7-C8-C9 -128°; C7-C8-C9-C10 166°, 0.011
3: C2-C3-C4-C5 -180°; C4-C5-C6-C7 -180°; C6-C7-C8-C9 107°; C7-C8-C9-C10 67°, 0.030
4: C2-C3-C4-C5 -179°; C4-C5-C6-C7 -179°; C6-C7-C8-C9 21°; C7-C8-C9-C10 78°, 0.045